Geometry and vibrations (calculated, isolated molecules, Å, at the energy minimum)

C#Cc1cnc(N(C)C)nc1, C8H9N3:

Frequencies (harmonic, cm-1): 58, 62, 94, 116, 128, 171, 230, 266, 361, 416, 469, 483, 487, 544, 550, 603, 666, 674, 681, 817, 822, 973, 997, 999, 1050, 1088, 1131, 1174, 1211, 1223, 1259, 1265, 1344, 1422, 1427, 1445, 1454, 1492, 1496, 1511, 1517, 1567, 1586, 1653, 2165, 3014, 3017, 3106, 3108, 3174, 3174, 3176, 3177, 3463
Zero-point energy: 99.4 kcal/mol
Entropy at 298.15 K (vibrations below 60 cm^-1 counted as 60): 432.2 J/(mol K)
Rotational constants (GHz): 3.651, 0.615, 0.531

20
C8H9N3
C -4.582 -1.482 0.611
C -3.434 -1.134 0.470
C -2.082 -0.723 0.304
C -1.327 -1.067 -0.819
N -0.071 -0.688 -0.994
C 0.472 0.059 -0.011
N 1.772 0.419 -0.151
C 2.441 0.220 -1.421
C 2.342 1.416 0.734
N -0.165 0.465 1.106
C -1.419 0.066 1.246
H -5.590 -1.789 0.736
H -1.766 -1.668 -1.605
H 3.515 0.214 -1.246
H 2.137 -0.724 -1.855
H 2.206 1.020 -2.130
H 3.424 1.305 0.725
H 2.090 2.430 0.412
H 1.969 1.272 1.741
H -1.933 0.388 2.143

C#Cc1cnc(O)nc1, C6H4N2O:

Frequencies (harmonic, cm-1): 96, 139, 226, 416, 435, 455, 468, 525, 541, 573, 626, 668, 678, 749, 820, 893, 973, 997, 1059, 1170, 1245, 1248, 1363, 1381, 1421, 1498, 1609, 1647, 2173, 3188, 3191, 3462, 3797
Zero-point energy: 56.8 kcal/mol
Entropy at 298.15 K (vibrations below 60 cm^-1 counted as 60): 351.8 J/(mol K)
Rotational constants (GHz): 6.052, 1.043, 0.889

13
C6H4N2O
C 1.908 -0.710 -2.656
C 1.238 -0.428 -1.693
C 0.438 -0.103 -0.559
C 0.602 1.086 0.155
N -0.137 1.403 1.211
C -1.056 0.506 1.552
O -1.801 0.823 2.614
N -1.315 -0.660 0.961
C -0.562 -0.955 -0.094
H 2.498 -0.958 -3.503
H 1.358 1.802 -0.142
H -2.414 0.090 2.742
H -0.758 -1.897 -0.587

C#Cc1cncnc1, C6H4N2:

Frequencies (harmonic, cm-1): 139, 147, 316, 404, 498, 509, 534, 637, 638, 674, 735, 809, 930, 991, 1015, 1061, 1128, 1193, 1211, 1250, 1373, 1446, 1454, 1589, 1625, 2172, 3185, 3186, 3199, 3462
Zero-point energy: 53.6 kcal/mol
Entropy at 298.15 K (vibrations below 60 cm^-1 counted as 60): 326.5 J/(mol K)
Rotational constants (GHz): 6.103, 1.581, 1.256

12
C6H4N2
C 0.368 1.748 -2.444
C 0.217 1.055 -1.468
C 0.044 0.231 -0.318
C -0.289 -1.120 -0.422
N -0.449 -1.898 0.645
C -0.273 -1.312 1.829
N 0.046 -0.037 2.056
C 0.202 0.726 0.977
H 0.503 2.358 -3.303
H -0.427 -1.578 -1.393
H -0.402 -1.939 2.701
H 0.462 1.764 1.140

C#Cc1ncc(Br)cn1, C6H3BrN2:

Frequencies (harmonic, cm-1): 68, 128, 218, 246, 290, 373, 408, 531, 536, 588, 653, 665, 670, 808, 820, 952, 988, 1028, 1138, 1193, 1266, 1297, 1394, 1447, 1572, 1597, 2182, 3190, 3190, 3464
Zero-point energy: 47.0 kcal/mol
Entropy at 298.15 K (vibrations below 60 cm^-1 counted as 60): 368.2 J/(mol K)
Rotational constants (GHz): 6.079, 0.488, 0.452

12
C6H3BrN2
C 2.365 1.340 -2.073
C 1.537 0.862 -1.340
C 0.543 0.298 -0.471
N 0.913 0.058 0.793
C -0.016 -0.458 1.593
C -1.297 -0.731 1.135
Br -2.602 -1.455 2.271
C -1.580 -0.449 -0.194
N -0.662 0.067 -1.005
H 3.094 1.762 -2.719
H 0.266 -0.657 2.618
H -2.561 -0.640 -0.610

C#Cc1ncc(C(=O)O)cn1, C7H4N2O2:

Frequencies (harmonic, cm-1): 62, 68, 125, 204, 213, 333, 342, 401, 473, 536, 550, 582, 605, 659, 665, 678, 714, 770, 824, 843, 989, 1012, 1050, 1131, 1212, 1224, 1268, 1300, 1391, 1412, 1467, 1586, 1636, 1808, 2182, 3197, 3202, 3462, 3776
Zero-point energy: 62.8 kcal/mol
Entropy at 298.15 K (vibrations below 60 cm^-1 counted as 60): 398.3 J/(mol K)
Rotational constants (GHz): 4.060, 0.604, 0.526

15
C7H4N2O2
C 3.524 1.592 -1.750
C 2.516 1.154 -1.258
C 1.310 0.633 -0.678
N 1.442 -0.433 0.122
C 0.317 -0.908 0.651
C -0.922 -0.333 0.391
C -2.193 -0.831 0.961
O -3.272 -0.346 0.741
O -2.014 -1.898 1.762
C -0.936 0.772 -0.454
N 0.172 1.266 -0.995
H 4.411 1.980 -2.185
H 0.406 -1.768 1.300
H -2.889 -2.144 2.085
H -1.870 1.264 -0.692